Distorted molecules, calculated positions (Å), relaxed positions (Å), forces (eV/Å, ±0.009) and work on the way back, half of force times distance (eV). Atoms in the order of the SMILES, hydrogens last

CO/C(COC(F)(F)F)=N/Cc1ccco1

| atom | x (Å) | y (Å) | z (Å) | x0 (Å) | y0 (Å) | z0 (Å) | Fx (eV/Å) | Fy (eV/Å) | Fz (eV/Å) | work (eV) |
| --- | --- | --- | --- | --- | --- | --- | --- | --- | --- | --- |
| C1 | 1.67 | -2.78 | -0.48 | 1.69 | -2.79 | -0.47 | 1.18 | -1.56 | 1.09 | 0.03 |
| O2 | 0.33 | -2.43 | -0.30 | 0.33 | -2.40 | -0.31 | -0.45 | 0.62 | -0.11 | 0.01 |
| C3 | 0.13 | -1.15 | 0.08 | 0.13 | -1.14 | 0.10 | 1.04 | 1.59 | 0.89 | 0.02 |
| C4 | -1.35 | -0.86 | 0.25 | -1.35 | -0.87 | 0.22 | 0.30 | 0.22 | -1.67 | 0.02 |
| O5 | -2.02 | -1.90 | 0.90 | -2.06 | -1.92 | 0.89 | -0.80 | -0.77 | 0.01 | 0.02 |
| C6 | -2.01 | -1.85 | 2.23 | -2.00 | -1.87 | 2.23 | 0.79 | -0.86 | -0.05 | 0.01 |
| F7 | -2.65 | -2.92 | 2.68 | -2.65 | -2.91 | 2.71 | 0.05 | 0.36 | -0.06 | 0.00 |
| F8 | -2.56 | -0.76 | 2.70 | -2.55 | -0.75 | 2.73 | -0.90 | 0.81 | 0.40 | 0.01 |
| F9 | -0.77 | -1.86 | 2.72 | -0.74 | -1.89 | 2.69 | 0.26 | -0.26 | 0.11 | 0.01 |
| N10 | 1.11 | -0.33 | 0.27 | 1.10 | -0.35 | 0.28 | -1.13 | -1.98 | -0.49 | 0.02 |
| C11 | 0.84 | 1.02 | 0.73 | 0.86 | 1.02 | 0.72 | 0.65 | 0.37 | -0.64 | 0.01 |
| C12 | 0.58 | 1.91 | -0.44 | 0.60 | 1.93 | -0.42 | 2.08 | 0.69 | 0.99 | 0.04 |
| C13 | 1.30 | 2.95 | -0.99 | 1.28 | 2.96 | -0.97 | -1.38 | -0.15 | -0.25 | 0.01 |
| C14 | 0.46 | 3.44 | -2.09 | 0.50 | 3.43 | -2.08 | 0.13 | -3.10 | 2.69 | 0.03 |
| C15 | -0.62 | 2.61 | -2.12 | -0.60 | 2.63 | -2.12 | 1.67 | 0.19 | 1.26 | 0.02 |
| O16 | -0.53 | 1.67 | -1.09 | -0.56 | 1.71 | -1.11 | -1.73 | 0.76 | -1.79 | 0.06 |
| H17 | 1.68 | -3.86 | -0.79 | 1.66 | -3.82 | -0.79 | -0.06 | 1.21 | 0.25 | 0.02 |
| H18 | 2.24 | -2.68 | 0.50 | 2.23 | -2.69 | 0.47 | -0.58 | -0.07 | -1.07 | 0.02 |
| H19 | 2.17 | -2.16 | -1.21 | 2.17 | -2.16 | -1.22 | 0.03 | 0.16 | -0.24 | 0.00 |
| H20 | -1.77 | -0.82 | -0.80 | -1.78 | -0.85 | -0.78 | 0.21 | 0.04 | 1.13 | 0.01 |
| H21 | -1.56 | 0.09 | 0.74 | -1.55 | 0.09 | 0.69 | 0.17 | -0.04 | -0.16 | 0.00 |
| H22 | 0.03 | 1.05 | 1.44 | 0.04 | 1.09 | 1.45 | -0.29 | 0.18 | 0.31 | 0.00 |
| H23 | 1.76 | 1.39 | 1.21 | 1.76 | 1.37 | 1.23 | -0.23 | -0.08 | 0.07 | 0.00 |
| H24 | 2.23 | 3.35 | -0.63 | 2.23 | 3.34 | -0.63 | -0.03 | -0.09 | -0.04 | 0.00 |
| H25 | 0.73 | 4.16 | -2.75 | 0.73 | 4.23 | -2.75 | 0.43 | 2.14 | -1.84 | 0.07 |
| H26 | -1.46 | 2.65 | -2.71 | -1.45 | 2.59 | -2.76 | -1.40 | -0.39 | -0.78 | 0.02 |

Sum of the work: 0.48 eV. Energy above the relaxed shape: 0.48 eV

N#Cc1ccc(C[C@](O)(C#N)C=O)cc1

| atom | x (Å) | y (Å) | z (Å) | x0 (Å) | y0 (Å) | z0 (Å) | Fx (eV/Å) | Fy (eV/Å) | Fz (eV/Å) | work (eV) |
| --- | --- | --- | --- | --- | --- | --- | --- | --- | --- | --- |
| N1 | 4.74 | -0.50 | -2.21 | 4.84 | -0.40 | -2.30 | 9.89 | -3.47 | -6.39 | 0.61 |
| C2 | 3.90 | -0.14 | -1.65 | 3.87 | -0.25 | -1.69 | -11.34 | 2.24 | 7.04 | -0.09 |
| C3 | 2.56 | -0.07 | -0.89 | 2.67 | -0.07 | -0.93 | 7.48 | 1.04 | -4.23 | 0.50 |
| C4 | 2.26 | -1.09 | -0.07 | 2.23 | -1.07 | -0.06 | -1.72 | -0.65 | 0.90 | 0.02 |
| C5 | 1.07 | -0.88 | 0.54 | 1.07 | -0.88 | 0.67 | -0.97 | -4.89 | 5.33 | 0.35 |
| C6 | 0.34 | 0.26 | 0.58 | 0.33 | 0.29 | 0.55 | -1.34 | 0.14 | 0.08 | 0.01 |
| C7 | -0.92 | 0.46 | 1.33 | -0.95 | 0.46 | 1.32 | -1.25 | -1.91 | -0.85 | 0.02 |
| C8 | -2.30 | 0.33 | 0.49 | -2.19 | 0.20 | 0.44 | 5.91 | -6.01 | -3.33 | 0.80 |
| O9 | -2.23 | 1.03 | -0.63 | -2.29 | 1.15 | -0.57 | 1.25 | 8.70 | 12.07 | 0.85 |
| C10 | -3.34 | 0.18 | 1.37 | -3.39 | 0.21 | 1.30 | -3.18 | 1.25 | 1.31 | 0.05 |
| N11 | -4.26 | 0.19 | 2.08 | -4.31 | 0.17 | 2.01 | 0.14 | -0.33 | 0.14 | -0.01 |
| C12 | -2.06 | -1.17 | -0.15 | -2.10 | -1.20 | -0.18 | -1.92 | 0.14 | -5.03 | 0.11 |
| O13 | -2.13 | -1.39 | -1.42 | -2.14 | -1.35 | -1.37 | 0.66 | 1.27 | 5.76 | 0.17 |
| C14 | 0.80 | 1.25 | -0.16 | 0.78 | 1.29 | -0.32 | 1.16 | 6.03 | -5.98 | 0.59 |
| C15 | 2.03 | 1.13 | -1.08 | 1.94 | 1.12 | -1.06 | -6.11 | 2.57 | 3.08 | 0.29 |
| H16 | 2.86 | -1.96 | 0.09 | 2.81 | -1.98 | 0.03 | 0.27 | -0.28 | -0.16 | 0.00 |
| H17 | 0.73 | -1.66 | 1.41 | 0.74 | -1.66 | 1.35 | 0.80 | 1.38 | -2.37 | 0.08 |
| H18 | -0.92 | -0.17 | 2.20 | -0.97 | -0.21 | 2.17 | -0.42 | -0.33 | 0.34 | 0.01 |
| H19 | -1.04 | 1.43 | 1.61 | -1.05 | 1.48 | 1.69 | 0.32 | 3.10 | 1.27 | 0.13 |
| H20 | -2.34 | 0.80 | -1.41 | -2.37 | 0.66 | -1.40 | -2.17 | -5.22 | -11.63 | 0.34 |
| H21 | -2.02 | -1.98 | 0.54 | -2.01 | -2.05 | 0.52 | 0.42 | -1.12 | 0.74 | 0.03 |
| H22 | 0.11 | 2.21 | -0.41 | 0.21 | 2.20 | -0.42 | 1.84 | -2.26 | 1.18 | 0.10 |
| H23 | 2.25 | 1.99 | -1.75 | 2.29 | 1.89 | -1.73 | 0.28 | -1.38 | 0.72 | 0.08 |

Sum of the work: 5.03 eV. Energy above the relaxed shape: 5.43 eV

CC(=O)NC[C@H](C#N)Oc1ccccc1

| atom | x (Å) | y (Å) | z (Å) | x0 (Å) | y0 (Å) | z0 (Å) | Fx (eV/Å) | Fy (eV/Å) | Fz (eV/Å) | work (eV) |
| --- | --- | --- | --- | --- | --- | --- | --- | --- | --- | --- |
| C1 | 3.30 | 2.57 | 0.75 | 3.35 | 2.61 | 0.75 | 0.96 | 2.21 | -2.51 | 0.07 |
| C2 | 2.01 | 1.88 | 0.47 | 2.07 | 1.88 | 0.45 | 2.04 | 0.31 | -0.82 | 0.07 |
| O3 | 1.30 | 1.55 | 1.38 | 1.29 | 1.53 | 1.33 | -1.26 | -0.44 | -0.13 | 0.01 |
| N4 | 1.84 | 1.63 | -0.87 | 1.81 | 1.62 | -0.86 | -2.59 | -0.78 | 1.40 | 0.05 |
| C5 | 0.65 | 0.92 | -1.26 | 0.65 | 0.86 | -1.23 | -0.21 | -1.26 | 1.37 | 0.06 |
| C6 | 0.75 | -0.60 | -0.89 | 0.80 | -0.63 | -0.91 | 1.99 | -1.09 | -1.87 | 0.08 |
| C7 | 1.91 | -1.22 | -1.71 | 1.90 | -1.19 | -1.71 | -2.49 | 1.64 | 1.74 | 0.04 |
| N8 | 2.82 | -1.53 | -2.31 | 2.79 | -1.55 | -2.35 | 1.50 | -0.65 | -1.02 | 0.00 |
| O9 | -0.34 | -1.42 | -1.22 | -0.36 | -1.35 | -1.22 | -1.45 | 1.10 | 0.87 | 0.05 |
| C10 | -1.42 | -1.29 | -0.28 | -1.38 | -1.33 | -0.30 | 2.62 | -1.83 | -3.86 | 0.13 |
| C11 | -2.48 | -2.02 | -0.60 | -2.49 | -2.10 | -0.65 | -4.01 | -3.47 | -2.51 | 0.22 |
| C12 | -3.63 | -2.16 | 0.23 | -3.58 | -2.16 | 0.20 | 3.55 | 1.11 | -1.40 | 0.11 |
| C13 | -3.57 | -1.50 | 1.41 | -3.57 | -1.47 | 1.41 | -0.03 | 1.13 | 2.06 | 0.02 |
| C14 | -2.45 | -0.75 | 1.76 | -2.46 | -0.71 | 1.75 | -0.17 | -1.61 | -2.74 | -0.02 |
| C15 | -1.36 | -0.71 | 0.88 | -1.35 | -0.63 | 0.90 | -0.76 | 2.75 | 4.83 | 0.15 |
| H16 | 3.78 | 3.09 | -0.21 | 3.81 | 3.04 | -0.14 | -0.93 | -1.33 | 1.91 | 0.09 |
| H17 | 3.10 | 3.38 | 1.42 | 3.14 | 3.40 | 1.47 | -0.09 | 0.39 | 0.57 | 0.02 |
| H18 | 4.01 | 1.92 | 1.20 | 4.05 | 1.92 | 1.21 | 0.61 | -0.66 | 0.33 | 0.01 |
| H19 | 2.54 | 1.78 | -1.53 | 2.51 | 1.83 | -1.55 | 1.17 | 0.35 | -0.70 | 0.00 |
| H20 | -0.20 | 1.32 | -0.74 | -0.22 | 1.24 | -0.69 | -0.17 | 0.16 | 0.41 | 0.01 |
| H21 | 0.42 | 1.01 | -2.28 | 0.47 | 0.98 | -2.30 | 0.13 | 0.09 | -1.42 | 0.02 |
| H22 | 1.03 | -0.81 | 0.12 | 1.07 | -0.74 | 0.15 | 0.12 | 0.55 | 0.74 | 0.03 |
| H23 | -2.48 | -2.62 | -1.56 | -2.48 | -2.63 | -1.59 | 0.12 | 0.95 | 1.17 | -0.02 |
| H24 | -4.46 | -2.69 | -0.04 | -4.44 | -2.75 | -0.07 | -1.73 | -1.36 | -0.78 | 0.04 |
| H25 | -4.37 | -1.54 | 2.10 | -4.42 | -1.52 | 2.08 | -0.63 | -0.04 | 0.38 | 0.01 |
| H26 | -2.46 | -0.17 | 2.61 | -2.44 | -0.16 | 2.68 | 0.21 | 1.06 | 1.92 | 0.07 |
| H27 | -0.60 | -0.09 | 1.23 | -0.51 | -0.01 | 1.19 | 1.49 | 0.73 | 0.06 | 0.10 |

Sum of the work: 1.41 eV. Energy above the relaxed shape: 1.39 eV